Vibrations of CC(=O)CC[C@H](C#N)[N+](=O)[O-], C6H8N2O3 (calculated, gas phase, harmonic)

Harmonic vibrations (cm^-1): 34, 43, 56, 105, 131, 142, 185, 203, 280, 333, 390, 431, 470, 488, 523, 612, 700, 728, 785, 802, 890, 958, 980, 1003, 1037, 1084, 1120, 1197, 1219, 1246, 1323, 1338, 1380, 1389, 1409, 1412, 1468, 1475, 1479, 1486, 1624, 1775, 2307, 3043, 3047, 3077, 3088, 3116, 3131, 3148, 3168
Zero-point energy: 89.9 kcal/mol
Entropy at 298.15 K (vibrations below 60 cm^-1 counted as 60): 448.6 J/(mol K)
Rotational constants (GHz): 1.863, 0.748, 0.628